## Calculated conformers of C#CN1CCN(S)CC1 (gas phase, atoms numbered as in the SMILES, hydrogens last, machine-learned potential, ±0.4 kJ/mol)

{"conformer": "1", "shape": "C5-N6-S7-H15 -64°", "relative_energy_kj_per_mol": 0.0}
{"conformer": "2", "shape": "C5-N6-S7-H15 64°", "relative_energy_kj_per_mol": 1.9}
{"conformer": "3", "shape": "C5-N6-S7-H15 -117°", "relative_energy_kj_per_mol": 10.7}
{"conformer": "4", "shape": "C5-N6-S7-H15 118°", "relative_energy_kj_per_mol": 12.9}